Computed positions (Å) and forces (eV/Å, ±0.009), a distorted molecule. Atoms in the order of the SMILES, hydrogens last

O=C(CCC(=O)C(F)(F)F)C(F)(F)F:

Energy above the relaxed shape: 0.38 eV

atom x y z Fx Fy Fz
O1 -0.87 1.40 -0.97 0.00 0.06 0.00
C2 -0.91 0.23 -1.24 -0.01 -0.07 -0.02
C3 -0.67 -0.89 -0.25 0.07 0.04 -0.04
C4 -0.17 -0.36 1.07 0.06 0.11 0.24
C5 1.21 0.23 0.94 1.03 0.57 0.32
O6 1.89 0.16 -0.04 -0.08 -0.15 -0.28
C7 1.85 0.97 2.19 -7.29 -2.92 0.80
F8 1.78 0.07 3.22 0.70 0.50 -0.37
F9 2.97 1.41 2.02 4.58 1.85 -0.48
F10 0.95 1.94 2.55 0.93 0.01 -0.19
C11 -1.27 -0.22 -2.67 -0.01 0.04 0.03
F12 -1.49 0.80 -3.47 0.00 -0.01 0.00
F13 -2.37 -0.98 -2.64 0.00 -0.01 0.00
F14 -0.28 -0.95 -3.18 0.02 -0.02 -0.01
H15 -1.61 -1.43 -0.13 -0.02 -0.01 0.02
H16 0.04 -1.59 -0.70 -0.01 0.00 0.00
H17 -0.13 -1.15 1.82 0.00 0.02 0.00
H18 -0.83 0.41 1.47 0.02 -0.02 0.00

Bond to hydrogen, length, relaxed length, force on H away from its neighbour:
C3–H15 1.09 1.09 0.02
C3–H16 1.09 1.09 -0.01
C4–H17 1.09 1.09 -0.01
C4–H18 1.09 1.09 -0.03